Isomers, calculated (gas phase, 298.15 K, ±0.9 kJ/mol):

**C7H7NO2S**

isomer: enthalpy above the lowest of these (kJ/mol)
O=C(O)C/N=C\c1cccs1: 9.4
O=C(O)C/N=C/c1cccs1: 0.0

**C13H23N7O3**

CC(=O)N[C@H]1C[C@@H]2[C@H](N)C[C@H](Oc3noc(NN)n3)CC[C@@H]2N1: 11.5
CC(=O)N[C@H]1C[C@H]2[C@H](N)C[C@@H](Oc3noc(NN)n3)CC[C@@H]2N1: 6.4
CC(=O)N[C@H]1C[C@H]2[C@@H](N)C[C@@H](Oc3noc(NN)n3)CC[C@@H]2N1: 12.6
CC(=O)N[C@H]1C[C@H]2[C@H](N)C[C@H](Oc3noc(NN)n3)CC[C@@H]2N1: 0.0

**C5H10FNO3**

NC(=O)C[C@H](O)[C@H](O)CF: 0.4
NC(=O)C[C@H](O)[C@@H](O)CF: 0.0